## Enthalpies of isomers (computed, isolated molecules, 298.15 K, ±1.2 kJ/mol)

### C14H20N2O3

isomer: ΔH relative to the lowest isomer listed (kJ/mol)
NCc1nocc1CC(=O)[C@H]1C[C@H]2CCCC[C@H]2O1: 4
NCc1nocc1CC(=O)[C@H]1C[C@@H]2CCCC[C@H]2O1: 3
NCc1nocc1CC(=O)[C@H]1C[C@H]2CCCC[C@@H]2O1: 1
NCc1nocc1CC(=O)[C@H]1C[C@@H]2CCCC[C@@H]2O1: 0

### C13H12N2O

O[C@H](/N=C/c1ccccn1)c1ccccc1: 0
O[C@H](/N=C\c1ccccn1)c1ccccc1: 20

### C4H9BO6

O=C(OCCO)OCB(O)O: 113
O=C(O)[C@H](O)[C@H](O)CB(O)O: 49
CO[C@](O)(CC(=O)O)B(O)O: 92
O=C(O)CCC(O)(O)B(O)O: 42
O=C(O)CC(O)(O)CB(O)O: 0
CC(=O)OC(O)(O)CB(O)O: 14
COCOC(=O)OCB(O)O: 138

### C12H12O4

COc1ccc(CC(=O)/C=C(/O)C=O)cc1: 19
COc1ccc(CC(=O)/C=C(\O)C=O)cc1: 0

### C16H12N4O

O/N=C\c1cccc(/C=N/c2cccc3ncccc23)n1: 8
O/N=C/c1cccc(/C=N\c2cccc3ncccc23)n1: 21
O/N=C/c1cccc(/C=N/c2cccc3ncccc23)n1: 0
O/N=C\c1cccc(/C=N\c2cccc3ncccc23)n1: 29

### C13H24N2O2

C[C@H](N)CC(=O)N[C@H]1CC[C@H]2C[C@H](O)CC[C@@H]21: 1
C[C@H](N)CC(=O)N[C@H]1CC[C@@H]2C[C@H](O)CC[C@H]21: 7
C[C@H](N)CC(=O)N[C@H]1CC[C@H]2C[C@@H](O)CC[C@@H]21: 0
C[C@H](N)CC(=O)N[C@@H]1CC[C@H]2C[C@H](O)CC[C@@H]21: 2